Calculated tautomeric equilibria (isolated molecules, 298.15 K, ±2 kJ/mol):

| tautomer A | tautomer B | ΔH (A to B) (kJ/mol) | ΔG (A to B) (kJ/mol) | B at equilibrium (%) |
| --- | --- | --- | --- | --- |
| CC(=O)OCC(C)(C)Cc1ccccc1 | C=C(O)OCC(C)(C)Cc1ccccc1 | 110.4 | 112.4 | <1 |
| CC(=O)OCC(C)(C)Cl | C=C(O)OCC(C)(C)Cl | 107.2 | 109.5 | <1 |